## Conformers of CN[C@H]1NCO[C@@](NC)(NN)[C@H]1F (calculated, gas phase, atoms numbered as in the SMILES, hydrogens last, ±0.4 kJ/mol)

conformer	shape	energy above the lowest (kJ/mol)
1	C1-N2-C3-N4 65°; O6-C7-N8-C9 54°; O6-C7-N10-N11 172°; C7-N10-N11-H27 -92°; N2 on C3 equatorial; N8 on C7 axial; N10 on C7 equatorial; F13 on C12 axial	0.0
2	C1-N2-C3-N4 57°; O6-C7-N8-C9 39°; O6-C7-N10-N11 31°; C7-N10-N11-H27 -30°; N2 on C3 equatorial; N8 on C7 axial; N10 on C7 equatorial; F13 on C12 axial	0.7
3	C1-N2-C3-N4 64°; O6-C7-N8-C9 -67°; O6-C7-N10-N11 -173°; C7-N10-N11-H27 29°; N2 on C3 axial; N8 on C7 equatorial; N10 on C7 axial; F13 on C12 equatorial	7.4
4	C1-N2-C3-N4 63°; O6-C7-N8-C9 46°; O6-C7-N10-N11 168°; C7-N10-N11-H27 -47°; N2 on C3 equatorial; N8 on C7 axial; N10 on C7 equatorial; F13 on C12 axial	12.9
5	C1-N2-C3-N4 65°; O6-C7-N8-C9 -166°; O6-C7-N10-N11 165°; C7-N10-N11-H27 151°; N2 on C3 equatorial; N8 on C7 axial; N10 on C7 equatorial; F13 on C12 axial	15.4